## Conformers, calculated (isolated molecules, atoms numbered as in the SMILES, hydrogens last, ±0.1 kcal/mol)

### O=C(/C=C/[C@H](O)CCO)[N+](=O)[O-]

{"conformer": "1", "shape": "O1-C2-C3-C4 -179°; C3-C4-C5-O6 5°; C4-C5-O6-H16 -164°; C4-C5-C7-C8 -169°; C5-C7-C8-O9 -61°; hydrogen bond O6-H···O9 1.92 Å", "energy_above_the_lowest_kcal_per_mol": 0.00}
{"conformer": "2", "shape": "O1-C2-C3-C4 177°; C3-C4-C5-O6 1°; C4-C5-O6-H16 -84°; C4-C5-C7-C8 56°; C5-C7-C8-O9 58°; hydrogen bond O6-H···O9 1.93 Å", "energy_above_the_lowest_kcal_per_mol": 0.13}
{"conformer": "3", "shape": "O1-C2-C3-C4 -1°; C3-C4-C5-O6 1°; C4-C5-O6-H16 -85°; C4-C5-C7-C8 62°; C5-C7-C8-O9 60°; hydrogen bond O6-H···O9 1.95 Å", "energy_above_the_lowest_kcal_per_mol": 1.00}
{"conformer": "4", "shape": "O1-C2-C3-C4 0°; C3-C4-C5-O6 -133°; C4-C5-O6-H16 -162°; C4-C5-C7-C8 -171°; C5-C7-C8-O9 -62°; hydrogen bond O6-H···O9 1.93 Å", "energy_above_the_lowest_kcal_per_mol": 1.54}
{"conformer": "5", "shape": "O1-C2-C3-C4 0°; C3-C4-C5-O6 0°; C4-C5-O6-H16 163°; C4-C5-C7-C8 169°; C5-C7-C8-O9 45°", "energy_above_the_lowest_kcal_per_mol": 2.02}

### O=C(/C=C\[C@H](O)CCO)[N+](=O)[O-]

{"conformer": "1", "shape": "O1-C2-C3-C4 -8°; C3-C4-C5-O6 -159°; C4-C5-O6-H16 -169°; C4-C5-C7-C8 -166°; C5-C7-C8-O9 -59°; hydrogen bond O6-H···O9 1.97 Å", "energy_above_the_lowest_kcal_per_mol": 0.00}
{"conformer": "2", "shape": "O1-C2-C3-C4 -8°; C3-C4-C5-O6 -158°; C4-C5-O6-H16 -169°; C4-C5-C7-C8 -173°; C5-C7-C8-O9 -60°; hydrogen bond O6-H···O9 1.98 Å", "energy_above_the_lowest_kcal_per_mol": 0.59}
{"conformer": "3", "shape": "O1-C2-C3-C4 -121°; C3-C4-C5-O6 15°; C4-C5-O6-H16 -157°; C4-C5-C7-C8 -180°; C5-C7-C8-O9 -63°; hydrogen bond O6-H···O9 1.88 Å", "energy_above_the_lowest_kcal_per_mol": 1.20}
{"conformer": "4", "shape": "O1-C2-C3-C4 -10°; C3-C4-C5-O6 -150°; C4-C5-O6-H16 -81°; C4-C5-C7-C8 49°; C5-C7-C8-O9 54°; hydrogen bond O6-H···O9 1.98 Å", "energy_above_the_lowest_kcal_per_mol": 1.32}
{"conformer": "5", "shape": "O1-C2-C3-C4 -15°; C3-C4-C5-O6 -142°; C4-C5-O6-H16 -177°; C4-C5-C7-C8 -74°; C5-C7-C8-O9 -68°; hydrogen bond O9-H···O1 2.04 Å", "energy_above_the_lowest_kcal_per_mol": 2.37}

### O=C(/C=C\[C@H](O)CCl)CF

{"conformer": "1", "shape": "O1-C2-C3-C4 -14°; C3-C4-C5-O6 -156°; C4-C5-O6-H14 -174°; C4-C5-C7-Cl8 176°; O1-C2-C9-F10 179°", "energy_above_the_lowest_kcal_per_mol": 0.00}
{"conformer": "2", "shape": "O1-C2-C3-C4 15°; C3-C4-C5-O6 -69°; C4-C5-O6-H14 73°; C4-C5-C7-Cl8 -61°; O1-C2-C9-F10 -180°; hydrogen bond O6-H···O1 1.95 Å", "energy_above_the_lowest_kcal_per_mol": 0.17}
{"conformer": "3", "shape": "O1-C2-C3-C4 16°; C3-C4-C5-O6 -69°; C4-C5-O6-H14 73°; C4-C5-C7-Cl8 -61°; O1-C2-C9-F10 -1°; hydrogen bond O6-H···O1 1.95 Å", "energy_above_the_lowest_kcal_per_mol": 1.51}
{"conformer": "4", "shape": "O1-C2-C3-C4 -14°; C3-C4-C5-O6 -157°; C4-C5-O6-H14 -174°; C4-C5-C7-Cl8 176°; O1-C2-C9-F10 -2°", "energy_above_the_lowest_kcal_per_mol": 1.52}
{"conformer": "5", "shape": "O1-C2-C3-C4 6°; C3-C4-C5-O6 24°; C4-C5-O6-H14 -47°; C4-C5-C7-Cl8 65°; O1-C2-C9-F10 -176°; hydrogen bond O6-H···O1 1.75 Å", "energy_above_the_lowest_kcal_per_mol": 2.29}

18
O=C(/C=C\[C@H](O)CCl)CF conformer 1, 0.00 kcal/mol
O -1.3207 0.0907 -1.0705
C -0.4710 0.9580 -1.1555
C 0.7614 0.9877 -0.3501
C 0.9515 0.2314 0.7412
C 0.0101 -0.7711 1.3334
O 0.3737 -0.8852 2.6957
C 0.1645 -2.0985 0.6052
Cl -0.8778 -3.3307 1.3758
C -0.7110 2.0734 -2.1549
F 0.3048 3.0071 -2.1625
H 1.5226 1.6940 -0.6453
H 1.8797 0.3343 1.2907
H -1.0244 -0.4401 1.2246
H -0.1564 -1.5935 3.0736
H -0.1525 -2.0066 -0.4272
H 1.1861 -2.4616 0.6748
H -1.6450 2.5710 -1.8988
H -0.7955 1.6397 -3.1502

18
O=C(/C=C\[C@H](O)CCl)CF conformer 2, 0.17 kcal/mol
O -1.7175 0.8329 0.0671
C -1.1072 0.7534 -0.9877
C 0.3098 0.3838 -1.1033
C 1.0116 -0.1882 -0.1117
C 0.4875 -0.5238 1.2641
O 0.2272 0.6397 2.0241
C 1.5037 -1.3036 2.0718
Cl 1.8855 -2.8470 1.2671
C -1.8821 1.0706 -2.2509
F -1.1131 0.9499 -3.3885
H 0.7806 0.5655 -2.0577
H 2.0485 -0.4346 -0.3102
H -0.4203 -1.1261 1.1610
H -0.5695 1.0213 1.6331
H 2.4292 -0.7433 2.1714
H 1.1045 -1.5294 3.0542
H -2.2521 2.0926 -2.1829
H -2.7264 0.3864 -2.3211

18
O=C(/C=C\[C@H](O)CCl)CF conformer 3, 1.51 kcal/mol
O -1.1702 -1.3116 -0.7874
C -0.3046 -0.7755 -1.4506
C 0.4488 0.4209 -1.0288
C 0.4972 0.8757 0.2312
C -0.2274 0.2677 1.4090
O -1.6265 0.4396 1.3112
C 0.1637 0.9395 2.7087
Cl 1.9115 0.7556 3.0030
C 0.0816 -1.3087 -2.8134
F -0.6379 -2.4209 -3.1359
H 1.0189 0.9311 -1.7959
H 1.1026 1.7526 0.4290
H 0.0260 -0.7949 1.4696
H -1.9081 -0.1722 0.6189
H -0.0564 2.0030 2.6739
H -0.3651 0.4824 3.5374
H 1.1462 -1.5518 -2.8189
H -0.1002 -0.5328 -3.5611

18
O=C(/C=C\[C@H](O)CCl)CF conformer 4, 1.52 kcal/mol
O 0.8555 -0.4838 1.4112
C 0.9762 0.6662 1.0498
C 0.2673 1.2485 -0.1100
C -0.3688 0.5289 -1.0439
C -0.5209 -0.9605 -1.0910
O -0.7594 -1.2809 -2.4479
C -1.6881 -1.3772 -0.2075
Cl -1.9496 -3.1400 -0.3496
C 1.8951 1.6348 1.7664
F 2.4940 1.0480 2.8423
H 0.3081 2.3255 -0.2194
H -0.8385 1.0432 -1.8740
H 0.3805 -1.4509 -0.7193
H -0.9521 -2.2227 -2.4880
H -1.4726 -1.1645 0.8336
H -2.6078 -0.8953 -0.5277
H 1.3175 2.4989 2.1032
H 2.6636 1.9818 1.0715

### O=C(/C=C\[C@H](O)CCl)OC(F)(F)F

{"conformer": "1", "shape": "O1-C2-C3-C4 -9°; C3-C4-C5-O6 -158°; C4-C5-O6-H17 -176°; C4-C5-C7-Cl8 177°; O1-C2-O9-C10 -1°", "energy_above_the_lowest_kcal_per_mol": 0.00}
{"conformer": "2", "shape": "O1-C2-C3-C4 11°; C3-C4-C5-O6 -69°; C4-C5-O6-H17 75°; C4-C5-C7-Cl8 -61°; O1-C2-O9-C10 0°; hydrogen bond O6-H···O1 2.02 Å", "energy_above_the_lowest_kcal_per_mol": 0.65}
{"conformer": "3", "shape": "O1-C2-C3-C4 13°; C3-C4-C5-O6 -71°; C4-C5-O6-H17 73°; C4-C5-C7-Cl8 59°; O1-C2-O9-C10 2°; hydrogen bond O6-H···O1 2.03 Å", "energy_above_the_lowest_kcal_per_mol": 1.98}
{"conformer": "4", "shape": "O1-C2-C3-C4 -12°; C3-C4-C5-O6 -150°; C4-C5-O6-H17 70°; C4-C5-C7-Cl8 54°; O1-C2-O9-C10 1°", "energy_above_the_lowest_kcal_per_mol": 2.60}

19
O=C(/C=C\[C@H](O)CCl)OC(F)(F)F conformer 1, 0.00 kcal/mol
O -0.6865 0.2518 -1.1474
C 0.5084 0.2163 -1.1123
C 1.3702 0.0119 0.0590
C 0.9034 0.0108 1.3129
C -0.5152 0.1920 1.7597
O -0.4408 0.6144 3.1065
C -1.2631 -1.1280 1.6330
Cl -2.9274 -0.9306 2.2510
O 1.3056 0.3694 -2.2352
C 0.6865 0.5480 -3.4447
F -0.0724 -0.4857 -3.7675
F 1.6461 0.6646 -4.3437
F -0.0512 1.6438 -3.4687
H 2.4238 -0.1195 -0.1346
H 1.6053 -0.1348 2.1247
H -1.0219 0.9338 1.1400
H -1.3421 0.6741 3.4373
H -0.7904 -1.8993 2.2346
H -1.3384 -1.4330 0.5953

19
O=C(/C=C\[C@H](O)CCl)OC(F)(F)F conformer 2, 0.65 kcal/mol
O -0.1437 0.8243 -1.3031
C -0.0046 1.2955 -0.2079
C -0.0795 0.6083 1.0852
C -0.1150 -0.7257 1.1943
C -0.1010 -1.7117 0.0483
O -1.3017 -1.6670 -0.6974
C -0.0000 -3.1368 0.5514
Cl 1.5163 -3.3635 1.4580
O 0.2560 2.6344 0.0022
C 0.3580 3.4562 -1.0922
F 1.3568 3.1037 -1.8819
F -0.7590 3.4809 -1.7977
F 0.5921 4.6686 -0.6275
H -0.0931 1.2386 1.9610
H -0.1628 -1.1411 2.1940
H 0.7596 -1.5028 -0.5930
H -1.2560 -0.8639 -1.2282
H -0.8253 -3.3707 1.2185
H 0.0029 -3.8271 -0.2842

19
O=C(/C=C\[C@H](O)CCl)OC(F)(F)F conformer 3, 1.98 kcal/mol
O -0.8254 1.2519 -0.4123
C -0.3823 1.0600 0.6863
C 0.1890 -0.1803 1.2224
C 0.5144 -1.2224 0.4471
C 0.3756 -1.2840 -1.0575
O -0.9712 -1.3672 -1.4669
C 1.1121 -2.4692 -1.6405
Cl 0.5234 -4.0200 -0.9883
O -0.3520 2.0366 1.6614
C -0.8875 3.2652 1.3645
F -0.7493 4.0045 2.4483
F -0.2530 3.8536 0.3660
F -2.1723 3.1821 1.0676
H 0.3398 -0.2134 2.2907
H 0.9105 -2.1041 0.9361
H 0.8439 -0.3897 -1.4857
H -1.3509 -0.4958 -1.3100
H 0.9615 -2.4977 -2.7146
H 2.1736 -2.4099 -1.4147

19
O=C(/C=C\[C@H](O)CCl)OC(F)(F)F conformer 4, 2.60 kcal/mol
O -0.6028 1.2880 0.1421
C 0.2564 1.0066 -0.6415
C 0.8536 -0.3108 -0.8941
C 0.6636 -1.3610 -0.0865
C -0.1259 -1.3996 1.1924
O 0.4174 -2.3697 2.0713
C -1.5778 -1.7601 0.9537
Cl -1.7527 -3.2796 0.0362
O 0.8505 1.9373 -1.4803
C 0.4428 3.2418 -1.3858
F 1.1570 3.9235 -2.2622
F 0.6623 3.7424 -0.1816
F -0.8376 3.3847 -1.6811
H 1.4736 -0.3961 -1.7734
H 1.1294 -2.3027 -0.3487
H -0.1355 -0.4132 1.6603
H 1.2666 -2.0543 2.3861
H -2.0754 -1.9022 1.9078
H -2.0655 -0.9750 0.3853

### O=C(/C=C\[C@H](O)CCl)[N+](=O)[O-]

{"conformer": "1", "shape": "O1-C2-C3-C4 -11°; C3-C4-C5-O6 -157°; C4-C5-O6-H15 -175°; C4-C5-C7-Cl8 177°; O1-C2-N9-O10 -3°", "energy_above_the_lowest_kcal_per_mol": 0.00}
{"conformer": "2", "shape": "O1-C2-C3-C4 14°; C3-C4-C5-O6 -72°; C4-C5-O6-H15 78°; C4-C5-C7-Cl8 -60°; O1-C2-N9-O10 -13°; hydrogen bond O6-H···O1 2.09 Å", "energy_above_the_lowest_kcal_per_mol": 1.07}
{"conformer": "3", "shape": "O1-C2-C3-C4 -119°; C3-C4-C5-O6 13°; C4-C5-O6-H15 -169°; C4-C5-C7-Cl8 -179°; O1-C2-N9-O10 -159°", "energy_above_the_lowest_kcal_per_mol": 1.61}

17
O=C(/C=C\[C@H](O)CCl)[N+](=O)[O-] conformer 1, 0.00 kcal/mol
O -0.5444 0.9153 1.5371
C -0.9367 -0.2002 1.4216
C -0.6941 -1.1733 0.3622
C -0.1210 -0.8220 -0.7993
C 0.3632 0.5342 -1.2089
O 0.3673 0.5283 -2.6203
C 1.7615 0.7607 -0.6474
Cl 2.3818 2.3356 -1.2125
N -1.8606 -0.7332 2.5652
O -2.0426 0.0187 3.4960
O -2.3246 -1.8560 2.4268
H -1.0247 -2.1836 0.5331
H 0.0199 -1.5861 -1.5543
H -0.2943 1.3138 -0.8179
H 0.7557 1.3592 -2.9111
H 2.4483 -0.0005 -1.0071
H 1.7455 0.7891 0.4367

17
O=C(/C=C\[C@H](O)CCl)[N+](=O)[O-] conformer 2, 1.07 kcal/mol
O 1.7532 0.3477 -1.0138
C 0.9325 -0.3667 -1.5002
C -0.2588 -0.9587 -0.9081
C -0.7415 -0.5227 0.2670
C -0.1426 0.5728 1.1176
O 1.0532 0.1467 1.7425
C -1.0691 0.9603 2.2513
Cl -2.6234 1.5360 1.6015
N 1.1488 -0.7385 -2.9968
O 1.9735 -0.0848 -3.5953
O 0.4814 -1.6626 -3.4380
H -0.7490 -1.7403 -1.4630
H -1.6409 -0.9972 0.6415
H 0.0389 1.4520 0.4934
H 1.7437 0.1872 1.0730
H -1.2692 0.1066 2.8932
H -0.6307 1.7622 2.8341

17
O=C(/C=C\[C@H](O)CCl)[N+](=O)[O-] conformer 3, 1.61 kcal/mol
O -2.1950 1.8322 -1.1964
C -1.6978 1.0302 -0.4859
C -0.9238 1.2813 0.7529
C 0.3450 0.9405 0.9718
C 1.2163 0.1813 0.0226
O 0.5814 0.1620 -1.2354
C 1.4449 -1.2255 0.5557
Cl 2.5164 -2.1166 -0.5616
N -2.0169 -0.4676 -0.7759
O -1.8403 -1.2488 0.1488
O -2.4450 -0.7295 -1.8752
H -1.4616 1.8685 1.4847
H 0.8053 1.2399 1.9045
H 2.1853 0.6872 -0.0477
H 1.0460 -0.4633 -1.8011
H 0.5060 -1.7677 0.6128
H 1.9339 -1.2042 1.5253

### O=C(/C=C/[C@H](O)CCl)c1ccccc1

{"conformer": "1", "shape": "O1-C2-C3-C4 -11°; C3-C4-C5-O6 3°; C4-C5-O6-H18 -175°; C4-C5-C7-Cl8 -178°; O1-C2-C9-C10 164°", "energy_above_the_lowest_kcal_per_mol": 0.00}
{"conformer": "2", "shape": "O1-C2-C3-C4 11°; C3-C4-C5-O6 -3°; C4-C5-O6-H18 -75°; C4-C5-C7-Cl8 67°; O1-C2-C9-C10 14°", "energy_above_the_lowest_kcal_per_mol": 0.91}
{"conformer": "3", "shape": "O1-C2-C3-C4 149°; C3-C4-C5-O6 -9°; C4-C5-O6-H18 -67°; C4-C5-C7-Cl8 63°; O1-C2-C9-C10 -29°", "energy_above_the_lowest_kcal_per_mol": 1.44}
{"conformer": "4", "shape": "O1-C2-C3-C4 150°; C3-C4-C5-O6 -135°; C4-C5-O6-H18 -173°; C4-C5-C7-Cl8 178°; O1-C2-C9-C10 -28°", "energy_above_the_lowest_kcal_per_mol": 1.63}
{"conformer": "5", "shape": "O1-C2-C3-C4 150°; C3-C4-C5-O6 -1°; C4-C5-O6-H18 -177°; C4-C5-C7-Cl8 -177°; O1-C2-C9-C10 -31°", "energy_above_the_lowest_kcal_per_mol": 1.72}